Reaction enthalpies from bond strengths (computed, gas phase, 298.15 K, bond dissociation enthalpies in kcal/mol, ±0.5 kcal/mol)

CC1OCCCCC1Cl + ClCl (chlorine) → Cl (hydrogen chloride) + CC1(Cl)OCCCCC1Cl
Broken: H-C in CC1OCCCCC1Cl 90.7, Cl-Cl in ClCl (chlorine) 57.8
Formed: H-Cl in Cl (hydrogen chloride) 103.0, C-Cl in CC1(Cl)OCCCCC1Cl 78.0
ΔH = 148.5 - 181.0 = -32.5 kcal/mol